**Enthalpies of homolysis (computed, gas phase, 298.15 K, ±0.02 eV)**

O=C(O)CCC(O)C(O)C(F)F

bond  radicals formed                   enthalpy of homolysis (eV)
C-F   O=C(O)CCC(O)C(O)[CH]F + [F]       5.261
O-H   [O]C(=O)CCC(O)C(O)C(F)F + [H]     4.784
C-O   O=[C]CCC(O)C(O)C(F)F + [OH]       4.768
O-H   [O]C(C(F)F)C(O)CCC(=O)O + [H]     4.704
O-H   [O]C(CCC(=O)O)C(O)C(F)F + [H]     4.670
C-H   O=C(O)CCC(O)C(O)[C](F)F + [H]     4.467
C-H   O=C(O)C[CH]C(O)C(O)C(F)F + [H]    4.338
C-O   O=C(O)CCC(O)[CH]C(F)F + [OH]      4.271
C-O   O=C(O)CC[CH]C(O)C(F)F + [OH]      4.262
C-H   O=C(O)CCC(O)[C](O)C(F)F + [H]     4.142
C-H   O=C(O)CC[C](O)C(O)C(F)F + [H]     4.088
C-H   O=C(O)[CH]CC(O)C(O)C(F)F + [H]    4.079
C-C   O=[C]O + [CH2]CC(O)C(O)C(F)F      4.073
C-C   O=C(O)CCC(O)[CH]O + F[CH]F        3.929
C-C   [CH2]C(=O)O + [CH2]C(O)C(O)C(F)F  3.819
C-C   [CH2]CC(=O)O + O[CH]C(O)C(F)F     3.812
C-C   O=C(O)CC[CH]O + O[CH]C(F)F        3.640

O=CC(O)C(O)CF

bond  radicals formed         enthalpy of homolysis (eV)
C-F   [CH2]C(O)C(O)C=O + [F]  4.883
O-H   [O]C(C=O)C(O)CF + [H]   4.769
O-H   [O]C(CF)C(O)C=O + [H]   4.765
C-H   O=CC(O)C(O)[CH]F + [H]  4.408
C-O   O=CC(O)[CH]CF + [OH]    4.215
C-H   O=CC(O)[C](O)CF + [H]   4.022
C-H   O=[C]C(O)C(O)CF + [H]   4.004
C-O   O=C[CH]C(O)CF + [OH]    3.865
C-C   O=CC(O)[CH]O + [CH2]F   3.811
C-H   O=C[C](O)C(O)CF + [H]   3.547
C-C   [CH]=O + O[CH]C(O)CF    3.481
C-C   O=C[CH]O + O[CH]CF      2.952

O=CCC(O)C(O)c1ccco1

bond  radicals formed                enthalpy of homolysis (eV)
C-H   O=CCC(O)C(O)c1[c]cco1 + [H]    5.242
C-H   O=CCC(O)C(O)c1cc[c]o1 + [H]    5.203
C-H   O=CCC(O)C(O)c1c[c]co1 + [H]    5.172
O-H   [O]C(c1ccco1)C(O)CC=O + [H]    4.739
O-H   [O]C(CC=O)C(O)c1ccco1 + [H]    4.706
C-C   O=CCC(O)[CH]O + [c]1ccco1      4.663
C-O   O=CC[CH]C(O)c1ccco1 + [OH]     4.201
C-H   O=CC[C](O)C(O)c1ccco1 + [H]    4.096
C-H   O=C[CH]C(O)C(O)c1ccco1 + [H]   4.004
C-H   O=[C]CC(O)C(O)c1ccco1 + [H]    3.899
C-C   [CH]=O + [CH2]C(O)C(O)c1ccco1  3.733
C-O   O=CCC(O)[CH]c1ccco1 + [OH]     3.648
C-H   O=CCC(O)[C](O)c1ccco1 + [H]    3.615
C-C   [CH2]C=O + O[CH]C(O)c1ccco1    3.553
C-C   O=CC[CH]O + O[CH]c1ccco1       3.083

O=[N+]([O-])C(O)C(O)CB(O)O

bond  radicals formed                      enthalpy of homolysis (eV)
B-O   O=[N+]([O-])C(O)C(O)C[B]O + [OH]     6.548
O-H   [O]B(O)CC(O)C(O)[N+](=O)[O-] + [H]   5.043
O-H   [O]C(C(O)CB(O)O)[N+](=O)[O-] + [H]   4.746
O-H   [O]C(CB(O)O)C(O)[N+](=O)[O-] + [H]   4.709
C-B   [CH2]C(O)C(O)[N+](=O)[O-] + O[B]O    4.642
C-H   O=[N+]([O-])C(O)C(O)[CH]B(O)O + [H]  4.208
C-O   O=[N+]([O-])[CH]C(O)CB(O)O + [OH]    4.194
C-O   O=[N+]([O-])C(O)[CH]CB(O)O + [OH]    4.184
C-H   O=[N+]([O-])C(O)[C](O)CB(O)O + [H]   4.028
C-H   O=[N+]([O-])[C](O)C(O)CB(O)O + [H]   3.865
C-C   O=[N+]([O-])C(O)[CH]O + [CH2]B(O)O   3.676
C-C   O=[N+]([O-])[CH]O + O[CH]CB(O)O      3.363
C-N   O=[N+][O-] + O[CH]C(O)CB(O)O         2.644